## Computed reaction energies (isolated molecules, 298.15 K, from a machine-learned potential, ±2 kJ/mol)

| reaction | type | heat of reaction (kJ/mol) | Gibbs energy of reaction (kJ/mol) |
| --- | --- | --- | --- |
| O=[N+]([O-])CC(O)CF ⇌ O=[N+]([O-])C=CCF + O | loss of water | 54.7 | 6.7 |